## Proton affinities (computed, isolated molecules, 298.15 K, ±0.5 kcal/mol)

### NC(=O)CP(=O)(O)O

| ion formed | atom | proton affinity (kcal/mol) |
| --- | --- | --- |
| NC(=[OH+])CP(=O)(O)O | O | 212.8 |
| NC(=O)CP(O)(O)=[OH+] | O | 211.6 |

### NCCP(=O)(O)O

| ion formed | atom | proton affinity (kcal/mol) |
| --- | --- | --- |
| [NH3+]CCP(=O)(O)O | N | 224.1 |

### O=P(O)(O)CB(O)O

| ion formed | atom | proton affinity (kcal/mol) |
| --- | --- | --- |
| O=P(O)([OH2+])CB(O)O | O | 174.2 |